## Conformers, calculated (gas phase, atoms numbered as in the SMILES, hydrogens last, from a machine-learned potential, ±0.4 kJ/mol)

### CSC[C@@H](C)OC(=O)CNC(C)=O

conformer,shape,energy above the lowest (kJ/mol)
1,C1-S2-C3-C4 -68°; S2-C3-C4-C5 -175°; C3-C4-O6-C7 103°; C4-O6-C7-O8 9°; O6-C7-C9-N10 -176°,0.00
2,C1-S2-C3-C4 -68°; S2-C3-C4-C5 -176°; C3-C4-O6-C7 103°; C4-O6-C7-O8 9°; O6-C7-C9-N10 -175°,1.04
3,C1-S2-C3-C4 90°; S2-C3-C4-C5 177°; C3-C4-O6-C7 154°; C4-O6-C7-O8 2°; O6-C7-C9-N10 -179°,4.98
4,C1-S2-C3-C4 -76°; S2-C3-C4-C5 175°; C3-C4-O6-C7 146°; C4-O6-C7-O8 2°; O6-C7-C9-N10 -168°,7.83

### CSC[C@@H](C)OC(=O)Cc1ccco1

conformer,shape,energy above the lowest (kJ/mol)
1,C1-S2-C3-C4 -85°; S2-C3-C4-C5 -57°; C3-C4-O6-C7 152°; C4-O6-C7-O8 0°; O6-C7-C9-C10 27°,0.00
2,C1-S2-C3-C4 80°; S2-C3-C4-C5 76°; C3-C4-O6-C7 81°; C4-O6-C7-O8 5°; O6-C7-C9-C10 58°,0.28
3,C1-S2-C3-C4 -74°; S2-C3-C4-C5 -49°; C3-C4-O6-C7 81°; C4-O6-C7-O8 2°; O6-C7-C9-C10 89°,1.08
4,C1-S2-C3-C4 81°; S2-C3-C4-C5 77°; C3-C4-O6-C7 79°; C4-O6-C7-O8 5°; O6-C7-C9-C10 80°,1.35
5,C1-S2-C3-C4 79°; S2-C3-C4-C5 76°; C3-C4-O6-C7 80°; C4-O6-C7-O8 4°; O6-C7-C9-C10 98°,1.45

### CSC[C@@H](C)OC(=O)Cc1cccs1

conformer,shape,energy above the lowest (kJ/mol)
1,C1-S2-C3-C4 80°; S2-C3-C4-C5 76°; C3-C4-O6-C7 80°; C4-O6-C7-O8 6°; O6-C7-C9-C10 84°,0.00
2,C1-S2-C3-C4 78°; S2-C3-C4-C5 76°; C3-C4-O6-C7 78°; C4-O6-C7-O8 6°; O6-C7-C9-C10 79°,0.54
3,C1-S2-C3-C4 -85°; S2-C3-C4-C5 -53°; C3-C4-O6-C7 80°; C4-O6-C7-O8 -4°; O6-C7-C9-C10 67°,0.64
4,C1-S2-C3-C4 -71°; S2-C3-C4-C5 -45°; C3-C4-O6-C7 80°; C4-O6-C7-O8 2°; O6-C7-C9-C10 88°,0.79
5,C1-S2-C3-C4 -68°; S2-C3-C4-C5 -175°; C3-C4-O6-C7 103°; C4-O6-C7-O8 11°; O6-C7-C9-C10 -165°,1.98

### Cc1ccc(CC(=O)O[C@@H](C)CCC#N)cc1

conformer,shape,energy above the lowest (kJ/mol)
1,C4-C5-C6-C7 -81°; C5-C6-C7-O8 99°; C6-C7-O9-C10 165°; C7-O9-C10-C11 133°; O9-C10-C12-C13 64°,0.00
2,C4-C5-C6-C7 -59°; C5-C6-C7-O8 115°; C6-C7-O9-C10 166°; C7-O9-C10-C11 90°; O9-C10-C12-C13 57°,1.33
3,C4-C5-C6-C7 79°; C5-C6-C7-O8 -95°; C6-C7-O9-C10 -171°; C7-O9-C10-C11 80°; O9-C10-C12-C13 62°,8.43
4,C4-C5-C6-C7 -100°; C5-C6-C7-O8 -96°; C6-C7-O9-C10 -175°; C7-O9-C10-C11 79°; O9-C10-C12-C13 59°,8.53

### Cc1ccc(C[C@@H](C)OC(=O)CC(C)C)cc1

conformer,shape,energy above the lowest (kJ/mol)
1,C4-C5-C6-C7 106°; C5-C6-C7-C8 -179°; C6-C7-O9-C10 147°; C7-O9-C10-O11 4°; O9-C10-C12-C13 59°,0.00
2,C4-C5-C6-C7 73°; C5-C6-C7-C8 68°; C6-C7-O9-C10 82°; C7-O9-C10-O11 0°; O9-C10-C12-C13 153°,4.55
3,C4-C5-C6-C7 76°; C5-C6-C7-C8 68°; C6-C7-O9-C10 81°; C7-O9-C10-O11 2°; O9-C10-C12-C13 67°,5.11
4,C4-C5-C6-C7 -104°; C5-C6-C7-C8 68°; C6-C7-O9-C10 82°; C7-O9-C10-O11 0°; O9-C10-C12-C13 -59°,5.68
5,C4-C5-C6-C7 71°; C5-C6-C7-C8 65°; C6-C7-O9-C10 154°; C7-O9-C10-O11 -2°; O9-C10-C12-C13 140°,7.25